## Calculated bond lengths and angles of C#C[C@@H](S[C@@]1(NN)CCCSC1)N1CNCC[C@H]1C (isolated molecules, atoms numbered as in the SMILES, hydrogens last)

bond: length (Å)
C1#C2: 1.206
C2-C3: 1.461
C3-S4: 1.880
S4-C5: 1.835
C5-N6: 1.465
N6-N7: 1.420
C5-C8: 1.530
C8-C9: 1.523
C9-C10: 1.520
C10-S11: 1.805
S11-C12: 1.802
C3-N13: 1.433
N13-C14: 1.461
C14-N15: 1.443
N15-C16: 1.461
C16-C17: 1.525
C17-C18: 1.530
C18-C19: 1.531
C12-C5: 1.536
C18-N13: 1.468

angle: value (degrees)
C1-C2-C3: 178.7
C2-C3-S4: 109.3
C2-C3-N13: 111.7
S4-C3-N13: 115.9
C3-S4-C5: 99.2
S4-C5-N6: 108.7
S4-C5-C8: 112.7
S4-C5-C12: 106.9
N6-C5-C8: 105.9
N6-C5-C12: 112.5
C8-C5-C12: 110.3
C5-N6-N7: 118.1
C5-C8-C9: 114.8
C8-C9-C10: 112.1